## Calculated proton affinities (isolated molecules, 298.15 K, ±0.5 kcal/mol)

### CNC(=O)CN(C)C

ion formed: atom, proton affinity (kcal/mol)
CNC(=O)C[NH+](C)C: N, 231.2
CNC(=[OH+])CN(C)C: O, 218.3

### COC1CCC1C(F)F

C[OH+]C1CCC1C(F)F: O, 196.2